Geometry (calculated, isolated molecules, Å, at the energy minimum)

O=S(=O)(c1cncnc1C#CC1CC1)[C@H]1COC[C@H]2CCC[C@H]21, C17H20N2O3S:

43
O=S(=O)(c1cncnc1C#CC1CC1)[C@H]1COC[C@H]2CCC[C@H]21
O -2.110 -1.789 -0.673
S -1.399 -1.308 0.474
O -2.074 -1.208 1.736
C 0.024 -2.326 0.747
C 0.248 -2.822 2.024
N 1.291 -3.602 2.313
C 2.109 -3.862 1.292
N 2.002 -3.444 0.033
C 0.945 -2.670 -0.256
C 0.796 -2.210 -1.593
C 0.559 -1.805 -2.708
C 0.179 -1.313 -3.997
C -1.307 -1.182 -4.275
C -0.485 0.048 -4.085
C -0.701 0.277 0.052
C -1.841 1.279 -0.146
O -1.309 2.503 -0.606
C -0.451 3.082 0.364
C 0.776 2.220 0.623
C 1.551 2.698 1.848
C 0.797 2.105 3.055
C -0.036 0.923 2.508
C 0.357 0.796 1.025
H -0.442 -2.584 2.823
H 2.964 -4.488 1.511
H 0.814 -1.602 -4.820
H -1.634 -1.432 -5.271
H -1.965 -1.474 -3.470
H -0.240 0.641 -4.952
H -0.604 0.603 -3.167
H -0.234 0.105 -0.920
H -2.391 1.425 0.789
H -2.533 0.924 -0.906
H -0.158 4.053 -0.029
H -1.010 3.243 1.295
H 1.386 2.208 -0.282
H 1.630 3.784 1.895
H 2.566 2.301 1.805
H 1.489 1.784 3.830
H 0.144 2.850 3.508
H -1.102 1.116 2.611
H 0.156 -0.002 3.047
H 1.242 0.157 0.948

Rotational constants (GHz): 0.281, 0.247, 0.172

NC(=O)[C@H]1CCS[C@H]2[C@H](CCC[C@@H]2/C=N\O)C1, C12H20N2O2S:

37
NC(=O)[C@H]1CCS[C@H]2[C@H](CCC[C@@H]2/C=N\O)C1
N 1.972 1.139 3.112
C 2.431 1.221 1.830
O 3.528 0.794 1.520
C 1.459 1.842 0.834
C 2.131 2.049 -0.522
C 2.337 0.806 -1.383
S 0.834 0.204 -2.196
C 0.041 -0.860 -0.945
C 0.363 -0.462 0.500
C -0.435 -1.350 1.462
C -1.933 -1.287 1.194
C -2.227 -1.722 -0.235
C -1.464 -0.844 -1.236
C -1.743 -1.309 -2.634
N -2.755 -1.008 -3.350
O -3.616 -0.128 -2.668
C 0.149 1.036 0.781
H 2.622 0.841 3.817
H 1.154 1.641 3.400
H 1.214 2.836 1.224
H 1.532 2.759 -1.094
H 3.107 2.503 -0.347
H 2.829 0.005 -0.837
H 2.987 1.064 -2.219
H 0.405 -1.882 -1.094
H 1.418 -0.692 0.667
H -0.101 -2.386 1.348
H -0.205 -1.054 2.487
H -2.298 -0.266 1.342
H -2.470 -1.920 1.900
H -3.292 -1.660 -0.457
H -1.926 -2.766 -0.367
H -1.833 0.179 -1.144
H -1.058 -1.995 -3.120
H -4.292 0.039 -3.328
H -0.372 1.146 1.735
H -0.495 1.487 0.024

Rotational constants (GHz): 0.754, 0.286, 0.234

CP(C)c1cncc(S(=O)(=O)Nc2ccc[nH]2)n1, C10H13N4O2PS:

31
CP(C)c1cncc(S(=O)(=O)Nc2ccc[nH]2)n1
C -1.192 2.422 0.934
P 0.604 2.742 0.779
C 0.788 2.515 -1.037
C 1.247 1.089 1.281
C 2.533 0.973 1.827
N 3.083 -0.193 2.161
C 2.332 -1.279 1.964
C 1.044 -1.160 1.454
S 0.034 -2.594 1.190
O 0.803 -3.731 1.567
O -1.251 -2.323 1.742
N -0.167 -2.700 -0.431
C -0.842 -1.710 -1.170
C -0.476 -1.064 -2.325
C -1.560 -0.206 -2.665
C -2.523 -0.354 -1.700
N -2.085 -1.296 -0.804
N 0.495 -0.002 1.107
H -1.482 1.513 0.409
H -1.462 2.338 1.985
H -1.722 3.276 0.512
H 1.844 2.497 -1.302
H 0.327 3.364 -1.541
H 0.309 1.593 -1.370
H 3.129 1.861 1.997
H 2.744 -2.243 2.224
H 0.615 -3.136 -0.896
H 0.447 -1.200 -2.861
H -1.621 0.443 -3.520
H -3.479 0.120 -1.577
H -2.518 -1.555 0.066

Rotational constants (GHz): 0.432, 0.367, 0.237

C=C[C@H](Cc1ccccc1)O/C=C\CO, C13H16O2:

31
C=C[C@H](Cc1ccccc1)O/C=C\CO
C 0.447 -3.424 -2.171
C 1.105 -2.462 -1.526
C 0.444 -1.239 -0.977
C 0.996 0.051 -1.575
C 0.233 1.253 -1.091
C -0.871 1.720 -1.804
C -1.624 2.791 -1.333
C -1.282 3.409 -0.136
C -0.179 2.955 0.582
C 0.572 1.886 0.106
O 0.677 -1.139 0.432
C -0.158 -1.883 1.210
C -0.336 -1.599 2.501
C 0.307 -0.424 3.171
O -0.562 0.705 3.239
H -0.623 -3.361 -2.324
H 0.955 -4.291 -2.565
H 2.175 -2.534 -1.368
H -0.634 -1.286 -1.160
H 2.050 0.127 -1.302
H 0.938 -0.023 -2.662
H -1.141 1.244 -2.739
H -2.474 3.141 -1.901
H -1.865 4.240 0.233
H 0.094 3.429 1.515
H 1.425 1.531 0.670
H -0.650 -2.714 0.717
H -1.014 -2.223 3.065
H 1.232 -0.162 2.652
H 0.552 -0.660 4.204
H -0.790 0.941 2.335

Rotational constants (GHz): 0.672, 0.504, 0.320

CN(/C=C\C(F)F)CCF, C6H10F3N:

20
CN(/C=C\C(F)F)CCF
C -0.721 1.830 -1.222
N -0.378 0.515 -0.706
C 0.745 -0.085 -1.174
C 1.424 -1.207 -0.827
C 1.185 -2.203 0.237
F 1.132 -1.655 1.498
F -0.012 -2.868 0.096
C -1.082 0.081 0.482
C -0.584 0.721 1.758
F -0.946 2.068 1.775
H -0.292 2.635 -0.625
H -1.803 1.944 -1.216
H -0.371 1.917 -2.248
H 1.161 0.451 -2.019
H 2.271 -1.433 -1.456
H 1.964 -2.961 0.256
H -2.136 0.335 0.360
H -1.015 -0.998 0.571
H 0.498 0.669 1.836
H -1.040 0.246 2.626

Rotational constants (GHz): 1.888, 0.898, 0.714

C=Cc1cccc(C(=O)c2ccnnc2[N+](=O)[O-])n1, C12H8N4O3:

27
C=Cc1cccc(C(=O)c2ccnnc2[N+](=O)[O-])n1
C 0.104 -3.066 -0.598
C -0.243 -2.443 -1.726
C -0.406 -0.988 -1.843
C -0.671 -0.406 -3.087
C -0.805 0.971 -3.188
C -0.678 1.743 -2.042
C -0.416 1.077 -0.849
C -0.295 1.853 0.420
O -0.564 3.030 0.493
C 0.063 1.097 1.673
C -0.723 1.248 2.794
C -0.388 0.513 3.931
N 0.645 -0.320 3.998
N 1.428 -0.452 2.925
C 1.137 0.223 1.840
N 2.117 0.063 0.749
O 2.336 1.077 0.095
O 2.623 -1.024 0.581
N -0.284 -0.243 -0.737
H 0.222 -4.139 -0.574
H 0.288 -2.513 0.311
H -0.407 -3.011 -2.633
H -0.760 -1.036 -3.961
H -1.003 1.434 -4.144
H -0.772 2.818 -2.047
H -1.577 1.909 2.781
H -0.973 0.584 4.837

Rotational constants (GHz): 0.601, 0.349, 0.281